## Bond dissociation enthalpies, calculated (gas phase, 298.15 K, machine-learned potential, ±2 kJ/mol)

### C#CCc1ccc(F)s1

bond: radicals formed | bond dissociation enthalpy (kJ/mol)
- C-H: C#C[CH]c1ccc(F)s1 + hydrogen atom, [H] | 320
- C-C: C#C[CH2] + Fc1cc[c]s1 | 399
- C-C: [C]#C + [CH2]c1ccc(F)s1 | 452
- C-H: C#CCc1[c]cc(F)s1 + hydrogen atom, [H] | 483
- C-H: C#CCc1c[c]c(F)s1 + hydrogen atom, [H] | 493
- C-F: C#CCc1cc[c]s1 + fluorine atom, [F] | 519
- C-H: [C]#CCc1ccc(F)s1 + hydrogen atom, [H] | 559

### O=C(CCO)CCF

- C-C: [CH2]C(=O)CCF + [CH2]O | 347
- C-C: O=[C]CCO + [CH2]CF | 356
- C-C: [CH2]C(=O)CCO + [CH2]F | 358
- C-C: O=[C]CCF + [CH2]CO | 363
- C-H: O=C([CH]CF)CCO + hydrogen atom, [H] | 391
- C-H: O=C([CH]CO)CCF + hydrogen atom, [H] | 391
- C-H: O=C(C[CH]O)CCF + hydrogen atom, [H] | 399
- C-O: [CH2]CC(=O)CCF + hydroxyl radical, [OH] | 402
- C-H: O=C(C[CH]F)CCO + hydrogen atom, [H] | 419
- O-H: [O]CCC(=O)CCF + hydrogen atom, [H] | 450
- C-F: [CH2]CC(=O)CCO + fluorine atom, [F] | 469